# Computed geometry (isolated molecules, Å, at the energy minimum)

47
C18H24FNOS2
H 3.668 -1.073 1.932
H 2.585 -3.595 -0.392
S -2.687 -2.097 -0.108
H 4.703 -2.281 -0.451
C -1.784 0.154 3.099
H 3.656 1.244 1.349
H 0.632 -2.343 -2.435
O -0.245 3.411 0.554
C 1.974 -0.208 -1.102
H -0.088 1.230 -2.713
H 1.846 -2.342 0.714
H 0.195 1.717 -1.047
C -1.384 3.007 0.667
H 0.032 -0.894 -0.559
H -1.214 2.225 3.211
C -2.009 0.580 0.343
H 5.150 -0.597 1.105
H -1.685 -0.019 4.161
H 2.972 -1.867 -2.120
C 0.487 -0.422 -1.431
C 0.279 -1.333 -2.634
H -4.669 -2.486 -1.310
H 1.813 1.581 0.132
S -2.003 0.879 -1.407
C -1.523 1.410 2.570
C 2.170 0.556 0.206
H -4.172 -0.792 -1.498
C -1.656 1.626 1.202
C 2.544 -2.561 -0.081
C -2.181 -0.880 2.262
C -4.285 -1.610 -0.792
N 3.522 0.575 0.604
H -3.072 4.103 1.328
H 2.410 0.446 -1.867
H 0.809 -0.948 -3.509
C 2.756 -1.503 -1.125
C -0.202 0.921 -1.672
H -2.400 -1.858 2.666
C -2.581 3.869 0.381
H -2.270 4.788 -0.108
C 4.077 -0.728 0.978
H -3.295 3.328 -0.237
F 1.343 -0.037 1.208
H -4.969 -1.338 0.008
C 3.823 -1.763 -0.097
H -0.783 -1.392 -2.871
C -2.290 -0.686 0.884
SMILES: CSc1cccc(C(C)=O)c1SC[C@@H](C)[C@@H]1[C@@H]2C[C@@H]2CN[C@@H]1F

47
C18H24FNOS2
C 1.491 -0.931 -1.205
H -2.199 -0.618 3.595
H -3.532 1.872 0.389
C -3.022 0.980 0.717
C -1.957 -3.811 2.107
H 3.936 2.421 1.284
H 0.063 0.623 -0.890
H 1.073 -3.026 -1.034
H -2.814 -3.669 2.768
H 2.036 -0.230 -3.184
C 0.715 -2.096 -0.588
C 1.227 0.541 0.863
C 2.798 2.481 -0.529
H -1.376 -4.669 2.434
H 2.271 2.990 1.471
H 0.346 -0.725 -3.027
C -2.277 -0.414 2.536
H 1.413 2.018 -2.174
C -1.736 -1.310 1.618
C -1.787 -1.045 0.248
C 3.413 1.476 -1.454
N 2.530 0.893 1.292
C -1.110 -2.571 2.150
H 1.621 -1.942 -3.115
C 1.368 -0.956 -2.725
H -4.316 1.958 -1.680
H 2.537 -1.120 -0.938
O -0.004 -2.549 2.648
H 0.874 -2.183 0.483
C -2.921 0.725 2.078
H 2.633 0.728 2.282
S -1.078 -2.175 -0.921
C 2.908 2.266 0.955
H -2.726 2.753 -1.506
C -3.292 1.997 -2.044
H 3.866 1.829 -2.369
C -2.449 0.110 -0.211
C 1.114 0.454 -0.653
H 2.824 3.518 -0.837
H 0.936 -0.382 1.358
F 0.275 1.503 1.297
C 1.912 1.561 -1.330
H -3.350 1.424 2.782
H -3.304 2.246 -3.103
S -2.491 0.389 -1.949
H 3.902 0.633 -0.988
H -2.339 -3.966 1.100
SMILES: CSc1cccc(C(C)=O)c1SC[C@@H](C)[C@@H]1[C@@H]2C[C@@H]2CN[C@H]1F

47
C18H24FNOS2
H 2.570 -2.548 -0.563
C -3.161 -1.597 -0.181
H 2.612 2.792 0.104
H -4.675 -2.411 2.126
C -2.885 -1.634 -1.542
C 1.791 -3.039 -1.145
C -4.196 -1.549 2.585
S -2.404 -1.661 2.490
F 3.692 1.384 -0.820
H -4.186 -1.516 0.144
H -0.556 0.330 1.869
H -1.349 -1.785 -3.042
H 0.985 4.392 -1.780
H 0.272 3.142 -2.804
H -4.568 -0.627 2.144
N 2.084 2.585 -1.890
C -1.166 1.920 -0.348
C -0.532 -1.843 -1.069
C 2.464 1.985 -0.619
H 0.384 3.243 0.255
C 0.020 2.801 -0.667
H 3.160 -0.503 1.701
C -2.126 -1.673 0.752
H -3.698 -1.574 -2.252
H 2.257 -3.526 -1.999
C 0.837 -1.999 -1.674
H 3.673 1.178 1.665
O 1.128 -1.329 -2.645
H 2.024 1.834 -2.568
H 1.299 -3.771 -0.510
S 0.515 -1.766 1.507
H -1.932 1.711 -1.083
C 2.901 0.504 2.031
C 0.445 -0.033 2.087
H 0.142 0.928 -1.675
C -1.580 -1.757 -1.987
C -0.791 -1.772 0.305
H 0.545 -0.087 3.172
C 0.784 3.323 -1.860
H -4.421 -1.547 3.649
C 1.520 0.889 1.510
C 1.481 0.922 -0.012
H 1.811 -0.052 -0.378
H 2.918 0.521 3.121
H 1.278 1.891 1.888
C 0.170 1.306 -0.658
H -1.534 2.022 0.665
SMILES: CSc1cccc(C(C)=O)c1SC[C@@H](C)[C@H]1[C@H]2C[C@@H]2CN[C@@H]1F